Computed bonds broken and formed (isolated molecules, 298.15 K, bond dissociation enthalpies in kJ/mol, ±3 kJ/mol)

FC(F)(F)c1ccc(C2C=CC([SiH3])C=C2)cc1 + ClCl (chlorine) → FC(F)(F)c1ccc(C2(Cl)C=CC([SiH3])C=C2)cc1 + Cl (hydrogen chloride): ΔH -126.1 kJ/mol
  broken: C-H in FC(F)(F)c1ccc(C2C=CC([SiH3])C=C2)cc1 289.4, Cl-Cl in ClCl (chlorine) 242.0
  formed: C-Cl in FC(F)(F)c1ccc(C2(Cl)C=CC([SiH3])C=C2)cc1 226.4, H-Cl in Cl (hydrogen chloride) 431.1

C=CCC=COCC(=C)c1ccc(C#N)cc1 + [H][H] (hydrogen) → C=CC (propene) + C=COCC(=C)c1ccc(C#N)cc1: ΔH -34.8 kJ/mol
  broken: C-C in C=CCC=COCC(=C)c1ccc(C#N)cc1 373.6, H-H in [H][H] (hydrogen) 435.4
  formed: C-H in C=CC (propene) 365.6, C-H in C=COCC(=C)c1ccc(C#N)cc1 478.2